Computed bonds broken and formed (isolated molecules, 298.15 K, bond dissociation enthalpies in kJ/mol, machine-learned potential, ±2 kJ/mol):

C=NCCCl + [H][H] (hydrogen) -> C=NC + CCl (chloromethane); broken C-C in C=NCCCl 321, H-H in [H][H] (hydrogen) 435; formed C-H in C=NC 370, C-H in CCl (chloromethane) 415; ΔH 756 - 785 = -29 kJ/mol

O=C(O)CCSCC(F)F + Cl (hydrogen chloride) -> O=C(O)CCCl + FC(F)CS; broken C-S in O=C(O)CCSCC(F)F 310, Cl-H in Cl (hydrogen chloride) 431; formed C-Cl in O=C(O)CCCl 352, S-H in FC(F)CS 369; ΔH 741 - 721 = 20 kJ/mol

C=CCOCOCOC(C)=O + OO (hydrogen peroxide) -> CC(=O)OCOCO + C=CCOO; broken C-O in C=CCOCOCOC(C)=O 374, O-O in OO (hydrogen peroxide) 210; formed C-O in CC(=O)OCOCO 422, O-O in C=CCOO 187; ΔH 584 - 609 = -25 kJ/mol